Computed electron affinities of radicals (isolated molecules, 298.15 K, ±0.4 kcal/mol):

radical        anion           electron affinity (kcal/mol)
C=C(C)C=CC[O]  C=C(C)C=CC[O-]  48.2